# Computed geometry (gas phase, Å, at the energy minimum)

29
C8H17N2OP
C -0.85 0.29 -0.21
C -1.06 1.80 -0.03
H 3.16 -2.78 -0.74
H 1.42 2.19 2.34
O -3.44 -0.26 -0.62
C 1.00 1.90 1.38
H 2.90 -1.20 -1.51
H 3.33 -1.30 0.21
H -2.13 2.03 -0.09
H 1.57 2.42 0.60
N 1.23 0.47 1.19
H 0.60 -3.26 -2.04
C 0.25 -2.27 -1.74
H -0.57 2.31 -0.86
H -1.02 1.86 2.13
H 1.17 0.44 -0.87
H 0.54 -1.55 -2.51
H 0.87 -0.05 1.99
C -1.71 -0.49 0.74
P 1.00 -1.87 -0.11
H -1.30 -0.88 1.67
H -0.83 -2.31 -1.66
H -1.17 0.02 -1.22
H -0.57 3.37 1.36
N -2.95 -0.77 0.59
H -4.35 -0.56 -0.61
C -0.47 2.29 1.28
C 0.64 -0.05 -0.04
C 2.77 -1.77 -0.60
SMILES: CP(C)[C@@H]1NCCC[C@@H]1/C=N\O

29
C8H17N2OP
H -2.08 0.69 1.81
C -0.39 0.17 0.58
H 2.17 1.31 0.14
H 3.19 1.30 -1.31
P 1.63 -0.53 -1.43
C 2.18 1.15 -0.94
C 0.37 -0.40 1.74
O 0.90 1.62 2.49
H -3.80 0.44 -0.02
H 2.63 -1.15 0.76
N -0.95 -0.03 -1.77
H 2.18 -2.56 -0.22
H -2.93 0.17 -2.36
C -2.74 0.57 -0.25
H -0.12 1.22 0.44
C -0.10 -0.59 -0.72
H -2.14 -0.94 1.16
C -2.38 -0.20 -1.50
H 1.53 1.88 -1.42
H -2.56 1.63 -0.43
H -0.32 -1.66 -0.54
H 3.61 -1.62 -0.63
H -0.70 -0.45 -2.66
C -1.89 0.10 0.92
H 0.40 -1.47 1.86
C 2.59 -1.55 -0.25
H -2.64 -1.26 -1.36
H 1.39 1.95 3.25
N 0.97 0.23 2.67
SMILES: CP(C)[C@@H]1NCCC[C@H]1/C=N\O

36
C9H23N2PSi
C -1.38 -1.55 -2.30
H 1.24 0.13 -2.64
C 1.42 2.14 -0.12
H 1.26 2.50 0.89
P -1.57 0.13 -1.58
H -2.06 -0.05 2.74
H 2.96 0.33 -2.31
C 0.33 -1.00 1.99
H 0.58 2.45 -0.74
C -1.32 0.68 2.41
H 2.20 -1.24 -2.10
Si 1.69 0.28 -0.20
C 0.24 -0.76 0.47
H -1.90 -2.30 -1.70
C -1.19 -0.26 0.19
H 3.41 -1.20 0.82
H -1.50 1.61 2.95
N -1.54 0.92 0.99
H -1.79 -1.56 -3.30
H -0.32 -1.82 -2.37
H 3.12 0.20 1.85
H 2.31 2.64 -0.51
H -3.79 -0.71 -1.00
C -3.39 0.19 -1.46
H -3.82 0.30 -2.46
H 4.08 0.37 0.39
H -0.98 1.71 0.69
C 2.05 -0.17 -1.98
N -0.01 0.17 2.79
H -3.68 1.05 -0.87
H -0.38 -1.79 2.26
H 0.36 -1.73 -0.03
H 0.69 0.89 2.66
C 3.21 -0.12 0.81
H -1.88 -1.05 0.50
H 1.32 -1.35 2.28
SMILES: CP(C)[C@@H]1NCNC[C@@H]1[Si](C)(C)C

36
C9H23N2PSi
C 1.15 3.34 -0.41
C 0.02 -0.69 0.37
C 0.82 0.46 2.90
C -0.51 -1.28 -2.64
H 2.97 1.52 -2.11
C 0.33 0.81 0.56
H -3.43 -0.13 -1.64
H 3.18 1.29 -0.37
H 1.80 3.34 0.46
H 0.96 -1.19 0.08
H -3.08 0.28 0.04
H -1.27 -3.56 -0.44
H -2.58 -2.75 0.42
C 2.54 1.05 -1.22
N 0.53 -0.96 2.84
H -2.26 1.14 -1.27
H 1.39 -1.47 2.70
H -0.10 0.97 3.20
H -0.61 1.31 0.84
H 0.33 -1.98 -2.63
H -0.51 -2.34 1.69
H 0.21 3.82 -0.14
C -2.64 0.17 -0.95
P 0.82 1.65 -1.03
H 2.17 0.68 1.41
C -0.39 -1.26 1.75
H -0.15 -0.33 -3.02
H 2.55 -0.03 -1.40
H 1.57 0.64 3.66
Si -1.28 -1.12 -0.95
C -2.03 -2.78 -0.52
H -1.25 -1.67 -3.35
H -1.37 -0.85 2.02
N 1.27 1.07 1.65
H -2.73 -3.08 -1.30
H 1.61 3.93 -1.21
SMILES: CP(C)[C@@H]1NCNC[C@H]1[Si](C)(C)C

37
C11H21N2O2P
C -2.18 -1.15 -1.36
H 2.42 -0.24 -0.65
O -2.82 -0.70 -2.53
H -1.60 0.79 -0.63
C -0.05 -0.52 2.74
C 1.05 0.35 3.39
C -0.13 0.10 -2.04
H 0.91 -0.91 5.17
H 2.55 0.23 -3.21
C -0.43 -0.75 0.32
H -1.38 -1.51 -3.77
C 2.16 0.80 -0.45
N -0.65 -0.10 1.50
C 0.44 -0.02 4.76
H -1.52 0.52 3.97
H 0.41 0.75 5.52
H 0.89 1.41 3.16
H 1.70 0.86 0.54
H 0.29 -1.54 2.61
H -2.95 -1.27 -0.60
N -0.84 0.41 -3.28
C 2.15 1.24 -3.19
H 3.06 1.41 -0.43
P 1.06 1.50 -1.74
H -1.26 1.33 -3.20
C -1.11 -0.15 -0.89
H 2.97 1.96 -3.15
H 2.09 0.09 3.19
C -1.87 -0.55 -3.57
H 1.58 1.41 -4.10
H 0.44 -0.83 -2.21
H -2.43 -0.23 -4.45
H -1.46 -1.21 4.37
H -1.70 -2.12 -1.53
H -1.16 0.76 1.47
C -0.88 -0.36 4.03
O 0.25 -1.77 0.24
SMILES: CP(C)[C@@H]1NCOC[C@H]1C(=O)NC1CCC1

28
C11H14ClOP
H 2.59 -1.21 -1.53
Cl 1.27 0.81 -3.01
H -4.38 -0.20 -0.46
O -0.63 -0.38 -1.60
H -0.25 2.28 1.50
H -2.81 -1.66 1.51
C -1.92 -1.31 0.99
C 0.58 1.61 1.33
C 1.60 -1.11 -1.10
C 2.77 0.82 1.96
H -3.10 -0.67 -1.61
C 0.53 0.69 0.28
C 0.61 -0.64 -2.15
H -1.09 -1.32 1.68
C -3.44 0.10 -0.92
C -0.68 0.64 -0.61
H 3.63 0.86 2.61
P -2.22 0.41 0.42
H -3.61 1.03 -1.47
H -0.79 1.61 -1.12
H 1.71 2.39 2.98
C 1.62 -0.15 0.06
C 1.69 1.67 2.17
H 1.26 -2.10 -0.77
H -1.71 -1.98 0.15
H 0.46 -1.38 -2.93
C 2.73 -0.08 0.90
H 3.57 -0.73 0.72
SMILES: CP(C)[C@@H]1O[C@@H](Cl)Cc2ccccc21